**Effects of one substituent (computed, gas phase, 298.15 K, ±0.6 kcal/mol)**

Bond dissociation enthalpy

| substituent | molecule | product | bond dissociation enthalpy (kcal/mol) |
| --- | --- | --- | --- |
| isopropenyl | C=C(C)C(Cl)CCC(F)F | C=C(C)[C](Cl)CCC(F)F + [H] | 84.5 |
| 4-aminophenyl | Nc1ccc(C(Cl)CCC(F)F)cc1 | Nc1ccc([C](Cl)CCC(F)F)cc1 + [H] | 85.8 |
| methoxycarbonyl | COC(=O)C(Cl)CCC(F)F | COC(=O)[C](Cl)CCC(F)F + [H] | 89.6 |
| trimethylsilyl | C[Si](C)(C)C(Cl)CCC(F)F | C[Si](C)(C)[C](Cl)CCC(F)F + [H] | 92.4 |
| chloro | FC(F)CCC(Cl)Cl | FC(F)CC[C](Cl)Cl + [H] | 95.0 |
| acetamido | CC(=O)NC(Cl)CCC(F)F | CC(=O)N[C](Cl)CCC(F)F + [H] | 95.9 |
| H | FC(F)CCCCl | FC(F)CC[CH]Cl + [H] | 97.5 |

| substituent | molecule | product | bond dissociation enthalpy (kcal/mol) |
| --- | --- | --- | --- |
| dimethylamino | CN(C)c1ccc2nc(N(C)C)[nH]c2c1 | CN(C)c1[c]cc2nc(N(C)C)[nH]c2c1 + [H] | 111.5 |
| tert-butyl | CN(C)c1nc2ccc(C(C)(C)C)cc2[nH]1 | CN(C)c1nc2c[c]c(C(C)(C)C)cc2[nH]1 + [H] | 111.5 |
| acetyl | CC(=O)c1ccc2nc(N(C)C)[nH]c2c1 | CC(=O)c1[c]cc2nc(N(C)C)[nH]c2c1 + [H] | 112.0 |
| isopropyl | CC(C)c1ccc2nc(N(C)C)[nH]c2c1 | CC(C)c1[c]cc2nc(N(C)C)[nH]c2c1 + [H] | 112.2 |
| cyclopropyl | CN(C)c1nc2ccc(C3CC3)cc2[nH]1 | CN(C)c1nc2c[c]c(C3CC3)cc2[nH]1 + [H] | 112.3 |
| vinyl | C=Cc1ccc2nc(N(C)C)[nH]c2c1 | C=Cc1[c]cc2nc(N(C)C)[nH]c2c1 + [H] | 112.4 |
| methoxy | COc1ccc2nc(N(C)C)[nH]c2c1 | COc1[c]cc2nc(N(C)C)[nH]c2c1 + [H] | 112.7 |
| phenyl | CN(C)c1nc2ccc(-c3ccccc3)cc2[nH]1 | CN(C)c1nc2c[c]c(-c3ccccc3)cc2[nH]1 + [H] | 112.7 |
| methyl | Cc1ccc2nc(N(C)C)[nH]c2c1 | Cc1[c]cc2nc(N(C)C)[nH]c2c1 + [H] | 112.7 |
| ethyl | CCc1ccc2nc(N(C)C)[nH]c2c1 | CCc1[c]cc2nc(N(C)C)[nH]c2c1 + [H] | 112.8 |
| amino | CN(C)c1nc2ccc(N)cc2[nH]1 | CN(C)c1nc2c[c]c(N)cc2[nH]1 + [H] | 113.4 |
| hydroxy | CN(C)c1nc2ccc(O)cc2[nH]1 | CN(C)c1nc2c[c]c(O)cc2[nH]1 + [H] | 113.5 |
| formyl | CN(C)c1nc2ccc(C=O)cc2[nH]1 | CN(C)c1nc2c[c]c(C=O)cc2[nH]1 + [H] | 113.6 |
| carboxy | CN(C)c1nc2ccc(C(=O)O)cc2[nH]1 | CN(C)c1nc2c[c]c(C(=O)O)cc2[nH]1 + [H] | 113.9 |
| ethynyl | C#Cc1ccc2nc(N(C)C)[nH]c2c1 | C#Cc1[c]cc2nc(N(C)C)[nH]c2c1 + [H] | 114.1 |
| chloro | CN(C)c1nc2ccc(Cl)cc2[nH]1 | CN(C)c1nc2c[c]c(Cl)cc2[nH]1 + [H] | 114.6 |
| cyano | CN(C)c1nc2ccc(C#N)cc2[nH]1 | CN(C)c1nc2c[c]c(C#N)cc2[nH]1 + [H] | 114.6 |
| acetoxy | CC(=O)Oc1ccc2nc(N(C)C)[nH]c2c1 | CC(=O)Oc1[c]cc2nc(N(C)C)[nH]c2c1 + [H] | 114.8 |
| fluoro | CN(C)c1nc2ccc(F)cc2[nH]1 | CN(C)c1nc2c[c]c(F)cc2[nH]1 + [H] | 115.3 |
| nitro | CN(C)c1nc2ccc([N+](=O)[O-])cc2[nH]1 | CN(C)c1nc2c[c]c([N+](=O)[O-])cc2[nH]1 + [H] | 115.5 |

Proton affinity

| substituent | molecule | product | proton affinity (kcal/mol) |
| --- | --- | --- | --- |
| trifluoromethyl | Fc1cccnc1C(F)(F)F | Fc1ccc[nH+]c1C(F)(F)F | 207.4 |
| carboxy | O=C(O)c1ncccc1F | O=C(O)c1[nH+]cccc1F | 214.9 |
| formyl | O=Cc1ncccc1F | O=Cc1[nH+]cccc1F | 215.0 |
| H | Fc1cccnc1 | Fc1ccc[nH+]c1 | 215.7 |
| phosphonooxy | O=P(O)(O)Oc1ncccc1F | O=P(O)(O)Oc1[nH+]cccc1F | 216.6 |
| ethynyl | C#Cc1ncccc1F | C#Cc1[nH+]cccc1F | 217.2 |
| phosphono | O=P(O)(O)c1ncccc1F | O=P(O)(O)c1[nH+]cccc1F | 217.8 |
| fluoromethyl | FCc1ncccc1F | FCc1[nH+]cccc1F | 218.2 |
| acetyl | CC(=O)c1ncccc1F | CC(=O)c1[nH+]cccc1F | 220.4 |
| methyl | Cc1ncccc1F | Cc1[nH+]cccc1F | 220.5 |
| amino | Nc1ncccc1F | Nc1[nH+]cccc1F | 221.0 |
| methylsulfinyl | CS(=O)c1ncccc1F | CS(=O)c1[nH+]cccc1F | 222.1 |
| isopropenyl | C=C(C)c1ncccc1F | C=C(C)c1[nH+]cccc1F | 222.5 |
| dimethylphosphino | CP(C)c1ncccc1F | CP(C)c1[nH+]cccc1F | 223.6 |
| tert-butyl | CC(C)(C)c1ncccc1F | CC(C)(C)c1[nH+]cccc1F | 224.9 |
| 4-methylphenyl | Cc1ccc(-c2ncccc2F)cc1 | Cc1ccc(-c2[nH+]cccc2F)cc1 | 225.7 |